Enthalpies of homolysis (computed, gas phase, 298.15 K, ±2 kJ/mol)

**NC(=O)C(N)C(=O)NCCO**

| bond | radicals formed | enthalpy of homolysis (kJ/mol) |
| --- | --- | --- |
| C-C | N[CH]C(N)=O + O=[C]NCCO | 323 |
| C-H | N[C](C(N)=O)C(=O)NCCO + hydrogen atom ([H]) | 331 |
| C-C | N[C]=O + N[CH]C(=O)NCCO | 335 |
| C-C | [CH2]NC(=O)C(N)C(N)=O + [CH2]O | 342 |
| C-N | NC(=O)[CH]C(=O)NCCO + amino radical ([NH2]) | 351 |
| C-H | NC(=O)C(N)C(=O)NC[CH]O + hydrogen atom ([H]) | 389 |
| C-H | NC(=O)C(N)C(=O)N[CH]CO + hydrogen atom ([H]) | 390 |
| C-O | [CH2]CNC(=O)C(N)C(N)=O + hydroxyl radical ([OH]) | 404 |
| C-N | [NH]C(=O)C(N)C(N)=O + [CH2]CO | 421 |
| N-H | [NH]C(C(N)=O)C(=O)NCCO + hydrogen atom ([H]) | 425 |
| C-N | NC(=O)C(N)[C]=O + [NH]CCO | 439 |
| C-N | amino radical ([NH2]) + NC([C]=O)C(=O)NCCO | 445 |
| O-H | NC(=O)C(N)C(=O)NCC[O] + hydrogen atom ([H]) | 446 |
| N-H | NC(=O)C(N)C(=O)[N]CCO + hydrogen atom ([H]) | 467 |
| N-H | [NH]C(=O)C(N)C(=O)NCCO + hydrogen atom ([H]) | 480 |

**CC(=O)NCC=O**

| bond | radicals formed | enthalpy of homolysis (kJ/mol) |
| --- | --- | --- |
| C-C | [CH2]NC(C)=O + formyl radical ([CH]=O) | 326 |
| C-H | CC(=O)N[CH]C=O + hydrogen atom ([H]) | 334 |
| C-C | methyl radical ([CH3]) + O=[C]NCC=O | 374 |
| C-N | CC([NH])=O + [CH2]C=O | 374 |
| C-H | CC(=O)NC[C]=O + hydrogen atom ([H]) | 382 |
| C-N | acetyl radical (C[C]=O) + [NH]CC=O | 407 |
| C-H | [CH2]C(=O)NCC=O + hydrogen atom ([H]) | 412 |
| N-H | CC(=O)[N]CC=O + hydrogen atom ([H]) | 456 |

**Cc1ccc(C(C)(O)O)cc1**

| bond | radicals formed | enthalpy of homolysis (kJ/mol) |
| --- | --- | --- |
| C-C | Cc1ccc([C](O)O)cc1 + methyl radical ([CH3]) | 334 |
| C-O | C[C](O)c1ccc(C)cc1 + hydroxyl radical ([OH]) | 373 |
| C-H | [CH2]c1ccc(C(C)(O)O)cc1 + hydrogen atom ([H]) | 374 |
| C-C | Cc1cc[c]cc1 + C[C](O)O | 421 |
| C-H | [CH2]C(O)(O)c1ccc(C)cc1 + hydrogen atom ([H]) | 432 |
| C-C | methyl radical ([CH3]) + CC(O)(O)c1cc[c]cc1 | 432 |
| O-H | Cc1ccc(C(C)([O])O)cc1 + hydrogen atom ([H]) | 448 |
| C-H | Cc1[c]cc(C(C)(O)O)cc1 + hydrogen atom ([H]) | 470 |
| C-H | Cc1c[c]c(C(C)(O)O)cc1 + hydrogen atom ([H]) | 472 |

**CC(=O)Nc1ccc(NC(C)=O)s1**

| bond | radicals formed | enthalpy of homolysis (kJ/mol) |
| --- | --- | --- |
| C-N | acetyl radical (C[C]=O) + CC(=O)Nc1ccc([NH])s1 | 301 |
| N-H | CC(=O)[N]c1ccc(NC(C)=O)s1 + hydrogen atom ([H]) | 335 |
| C-C | methyl radical ([CH3]) + CC(=O)Nc1ccc(N[C]=O)s1 | 371 |
| C-H | [CH2]C(=O)Nc1ccc(NC(C)=O)s1 + hydrogen atom ([H]) | 407 |
| C-N | CC([NH])=O + CC(=O)Nc1cc[c]s1 | 466 |
| C-H | CC(=O)Nc1[c]cc(NC(C)=O)s1 + hydrogen atom ([H]) | 485 |